## Heart of single atoms of N, N20, calculated

Start (Å):
N 0.14 1.27 -0.10
N 0.58 2.43 -0.14
N 1.82 3.20 -0.04
N 3.04 3.12 -0.00
N 4.07 2.31 -0.03
N 4.49 1.02 -0.01
N 3.96 -0.27 -0.01
N 3.14 -1.20 -0.02
N 2.19 -2.26 0.19
N 1.16 -3.04 0.06
N 0.29 -4.18 -0.03
N -1.17 -3.16 0.00
N -2.20 -2.18 -0.06
N -3.04 -1.27 -0.07
N -3.90 -0.27 -0.06
N -4.34 0.97 0.02
N -4.01 2.31 0.04
N -3.12 3.08 0.08
N -1.66 3.22 -0.02
N -0.63 2.57 0.02

Relaxed: N10, N6 and 2 N2 (nitrogen)
Energy released: 728 kcal/mol, ±2%

Relaxed positions (Å):
N 0.16 0.62 -0.17
N 0.63 1.54 0.53
N 1.19 2.35 1.10
N 4.54 4.31 0.92
N 4.54 3.36 0.37
N 4.30 0.25 -0.70
N 3.23 0.79 -0.92
N 3.22 -0.73 -1.00
N 2.79 -1.18 0.31
N 1.80 -1.93 0.15
N 0.91 -2.62 0.13
N -2.27 -2.19 1.28
N -1.97 -1.43 0.51
N -1.66 -0.71 -0.47
N -4.96 -0.68 -0.23
N -5.87 -0.77 -0.83
N -3.81 2.52 0.01
N -2.86 2.03 -0.35
N -1.82 1.56 -0.88
N -1.27 0.58 0.06

Heated to 2200 K, 1.5 ps at each temperature: 2 N3 and 7 N2 (nitrogen)


## Star of single atoms of Cl, Na and O, Na7Cl7O7

Start (Å):
O -0.02 7.04 0.06
Na -0.58 5.03 0.04
Cl -1.21 3.20 0.05
O -1.88 1.20 0.02
Na -2.45 -0.70 0.02
Cl -3.12 -2.59 0.01
O -3.75 -4.48 -0.00
Na -1.92 -3.95 -0.13
Cl -0.32 -2.79 0.11
O 1.42 -1.60 0.00
Na 3.05 -0.43 0.08
Cl 4.70 0.71 -0.04
O 6.44 1.93 -0.04
Na 2.94 2.16 -0.01
Cl 1.11 2.18 -0.07
O -2.96 2.12 0.02
Na -5.00 2.19 -0.10
Cl -4.67 0.68 -0.05
O 1.84 -4.10 -0.09
Na 3.54 -5.34 0.06
Cl 3.15 -2.62 0.02

Relaxed: Na7Cl7O5 and O2
Energy released: 34.4 eV, ±2%


## Stick-man of single atoms of H, O and Si, Si7H6O6

Start (Å):
Si 1.47 0.07 -0.02
O 0.74 1.16 -0.04
H -0.68 1.30 0.00
Si -1.51 -0.02 -0.06
O -0.76 -1.25 -0.02
H 0.73 -1.38 -0.08
Si -0.08 -2.90 0.04
O 0.01 -4.31 0.11
H 0.03 -5.73 -0.02
Si -3.39 -1.89 0.06
O -1.83 -2.35 -0.02
H 2.03 -2.21 0.04
Si 3.29 -1.83 -0.02
O -2.43 -9.57 -0.10
H -1.80 -8.55 0.01
Si -1.04 -7.46 0.14
O 1.06 -7.36 0.01
H 1.65 -8.43 0.13
Si 2.34 -9.66 0.05

Relaxed: Si5H4O4, SiH2O and SiO
Energy released: 760 kcal/mol, ±2%

Relaxed positions (Å):
Si 0.81 -1.17 -1.47
O 1.89 -1.37 -0.30
H -2.12 1.71 -1.18
Si -1.77 0.33 -1.58
O -0.19 0.11 -1.23
H 1.41 -1.03 -2.81
Si -0.51 -3.07 -1.08
O 0.21 -3.39 0.41
H 0.05 -4.26 0.86
Si -3.25 -1.49 -1.24
O -2.06 -2.58 -0.85
H 1.55 -1.93 2.07
Si 2.10 -2.64 0.84
O 0.45 -10.54 1.48
H 0.13 -9.98 2.19
Si -0.29 -7.10 2.12
O -0.21 -5.70 1.54
H 0.69 -8.39 0.39
Si 0.93 -9.91 0.06

Heated to 2200 K, 1.5 ps at each temperature: Si6H4O5 and SiH2O


## Stick-man of single atoms of N, N20

Start (Å):
N 1.61 0.03 -0.06
N 0.71 1.38 -0.07
N -0.86 1.45 0.03
N -1.63 -0.05 0.04
N -0.80 -1.30 0.01
N 0.81 -1.28 0.07
N 0.03 -3.14 -0.01
N 0.04 -4.82 0.11
N 0.01 -6.29 -0.14
N -3.62 -0.00 0.09
N -2.54 -1.05 0.04
N 1.02 -2.62 0.01
N 2.25 -2.04 0.09
N 3.67 -1.27 0.06
N -2.56 -10.63 -0.01
N -1.98 -9.31 0.05
N -1.07 -8.00 -0.07
N 1.07 -8.06 -0.00
N 1.91 -9.29 -0.03
N 2.75 -10.48 -0.02

Relaxed: 2 N6 and 4 N2 (nitrogen)
Energy released: 1161 kcal/mol, ±2%

Heated to 2200 K, 1.5 ps at each temperature: 10 N2